Bond lengths and angles, calculated (gas phase, atoms numbered as in the SMILES, hydrogens last):

**CC(C)(C)CN(C=O)Cc1ccco1**

bond     length (Å)
C1-C2    1.526
C2-C3    1.526
C2-C4    1.526
C2-C5    1.536
C5-N6    1.454
N6-C7    1.356
C7=O8    1.216
N6-C9    1.460
C9-C10   1.487
C10:C11  1.356
C11:C12  1.432
C12:C13  1.354
C13:O14  1.361
O14:C10  1.368

angle       value (degrees)
C1-C2-C3    109.4
C1-C2-C4    109.7
C1-C2-C5    110.1
C3-C2-C4    109.6
C3-C2-C5    111.0
C4-C2-C5    107.1
C2-C5-N6    115.4
C5-N6-C7    120.9
C5-N6-C9    120.0
C7-N6-C9    117.3
N6-C7-O8    124.9
N6-C9-C10   112.6
C9-C10-C11  133.0
C9-C10-O14  116.7

**CC(C)(C)CN(C=O)Cc1ccncc1**

bond     length (Å)
C1-C2    1.526
C2-C3    1.527
C2-C4    1.526
C2-C5    1.536
C5-N6    1.454
N6-C7    1.357
C7=O8    1.217
N6-C9    1.456
C9-C10   1.507
C10:C11  1.389
C11:C12  1.392
C12:N13  1.333
N13:C14  1.338
C14:C15  1.388
C15:C10  1.394

angle       value (degrees)
C1-C2-C3    109.6
C1-C2-C4    109.3
C1-C2-C5    110.2
C3-C2-C4    109.5
C3-C2-C5    106.9
C4-C2-C5    111.3
C2-C5-N6    115.8
C5-N6-C7    120.7
C5-N6-C9    119.5
C7-N6-C9    118.7
N6-C7-O8    125.3
N6-C9-C10   112.2
C9-C10-C11  121.5
C9-C10-C15  120.9

**CC(C)CN(C)C=O**

bond   length (Å)
C1-C2  1.523
C2-C3  1.522
C2-C4  1.528
C4-N5  1.450
N5-C6  1.443
N5-C7  1.354
C7=O8  1.216

angle     value (degrees)
C1-C2-C3  111.2
C1-C2-C4  109.0
C3-C2-C4  111.1
C2-C4-N5  113.9
C4-N5-C6  118.5
C4-N5-C7  120.3
C6-N5-C7  121.3
N5-C7-O8  125.5

**CC(C)CN(C=O)CB(O)O**

bond    length (Å)
C1-C2   1.524
C2-C3   1.522
C2-C4   1.527
C4-N5   1.456
N5-C6   1.339
C6=O7   1.229
N5-C8   1.472
C8-B9   1.594
B9-O10  1.349
B9-O11  1.365

angle       value (degrees)
C1-C2-C3    110.8
C1-C2-C4    108.7
C3-C2-C4    112.6
C2-C4-N5    114.9
C4-N5-C6    119.6
C4-N5-C8    120.0
C6-N5-C8    119.9
N5-C6-O7    125.3
N5-C8-B9    116.4
C8-B9-O10   123.4
C8-B9-O11   116.5
O10-B9-O11  120.1

**CC(C)CN(C=O)CC(=O)O**

bond    length (Å)
C1-C2   1.523
C2-C3   1.522
C2-C4   1.527
C4-N5   1.454
N5-C6   1.342
C6=O7   1.228
N5-C8   1.455
C8-C9   1.527
C9=O10  1.201
C9-O11  1.334

angle       value (degrees)
C1-C2-C3    111.2
C1-C2-C4    108.8
C3-C2-C4    111.3
C2-C4-N5    113.5
C4-N5-C6    122.2
C4-N5-C8    118.8
C6-N5-C8    118.8
N5-C6-O7    124.0
N5-C8-C9    113.3
C8-C9-O10   122.6
C8-C9-O11   115.0
O10-C9-O11  122.4

**CC(C)CN(C=O)CCN**

bond    length (Å)
C1-C2   1.522
C2-C3   1.522
C2-C4   1.527
C4-N5   1.455
N5-C6   1.355
C6=O7   1.218
N5-C8   1.450
C8-C9   1.521
C9-N10  1.458

angle      value (degrees)
C1-C2-C3   111.0
C1-C2-C4   109.2
C3-C2-C4   111.7
C2-C4-N5   113.3
C4-N5-C6   118.5
C4-N5-C8   120.2
C6-N5-C8   121.1
N5-C6-O7   124.4
N5-C8-C9   112.6
C8-C9-N10  109.5